## Calculated geometry (gas phase, Å, at the energy minimum)

38
C12H19BN2O3S
C -2.805 -2.239 3.329
H -2.030 0.084 1.909
H -0.075 1.099 -2.596
C 2.052 2.777 -2.206
H -0.790 0.560 -0.363
H 0.341 -2.847 2.387
H -2.410 -0.611 0.330
H 0.859 -0.334 -3.057
N -1.533 -2.961 3.238
C 2.431 -0.463 -0.958
C 3.392 -1.191 -0.901
H 1.079 -1.621 0.722
B 0.992 3.900 -2.599
C 0.148 -1.080 0.596
S 1.756 2.126 -0.519
H -4.157 -1.103 2.085
O -0.115 4.140 -1.861
C 1.269 0.419 -1.069
H 2.923 1.029 -3.163
H 4.242 -1.824 -0.840
H -2.672 -1.414 4.029
C -2.152 -0.857 1.358
N -0.902 -1.602 1.334
H -0.030 -1.524 4.336
O -0.112 -1.138 3.459
C -3.252 -1.703 1.979
H -3.544 -2.914 3.756
C 0.103 -0.038 -0.245
H -1.660 -3.820 2.718
H 1.945 4.446 -4.211
C 1.965 1.549 -3.138
H -3.481 -2.538 1.313
H 1.714 1.843 -4.159
C -0.504 -2.186 2.595
O 1.140 4.645 -3.733
H 3.065 3.183 -2.232
C 0.909 0.628 -2.549
H -0.101 3.582 -1.073

Structure: C#C[C@]1(/C=C/N2CCCN[C@@H]2O)CC[C@@H](B(O)O)S1

38
C12H19BN2O3S
O -2.173 -1.216 2.003
C 0.666 0.836 1.483
H 2.452 -0.372 1.764
H 5.231 -0.842 -1.177
N -2.559 -2.550 0.132
H 1.663 -0.922 -0.442
S 1.021 1.288 -1.141
H -1.375 0.052 -2.148
H -0.036 -1.861 -1.909
C -2.157 1.016 0.058
O 4.102 1.257 -1.461
C -1.091 -2.057 -1.717
C -1.849 -0.739 -1.573
N -1.812 -0.342 -0.156
H 0.564 1.266 2.479
C -2.634 -1.222 0.658
H -2.830 -3.198 0.857
C 0.221 1.874 0.432
H -1.492 -2.613 -2.564
C 1.236 4.264 1.059
H -1.679 2.999 0.393
H 3.436 1.954 -1.504
H 0.022 -0.037 1.396
C 2.110 0.067 -0.334
H -1.203 -3.930 -0.622
O 4.348 -0.993 -0.834
C -1.244 -2.861 -0.424
H 2.759 1.313 1.324
H 1.642 5.213 1.308
C 0.782 3.187 0.763
H -3.684 -0.890 0.657
C 2.099 0.459 1.153
H -2.885 -0.847 -1.916
B 3.576 0.123 -0.928
H -0.436 -2.616 0.271
C -1.281 1.997 0.291
H -2.286 -0.328 2.356
H -3.219 1.270 0.014

Structure: C#C[C@]1(/C=C\N2CCCN[C@H]2O)CC[C@H](B(O)O)S1

29
C13H16
H 2.560 2.224 -4.381
C -2.832 -1.469 0.665
H -0.238 -2.047 2.103
C -2.455 -0.070 2.247
H -4.145 -1.559 2.510
C 2.801 2.494 -3.352
H 3.538 0.798 -1.387
C 1.692 0.126 -0.472
C -0.394 -0.470 0.644
C 1.658 -1.617 1.208
C 0.317 0.299 -0.271
H 0.888 1.838 -2.479
H -2.201 0.550 0.185
C -1.866 -0.267 0.826
C 0.294 -1.437 1.385
C 2.460 0.913 -1.445
H -3.286 -1.621 -0.313
H -4.467 -0.215 1.400
H 3.861 2.307 -3.188
H 3.417 -0.984 0.152
H 2.183 -2.363 1.788
H 2.623 3.566 -3.255
H -2.348 -2.392 0.982
H -1.874 -0.624 2.984
C -3.695 -0.872 1.797
H -0.215 1.057 -0.831
C 1.962 1.723 -2.386
C 2.354 -0.840 0.288
H -2.593 0.950 2.597

Structure: C/C=C/c1cccc(C2CCC2)c1

29
C13H16
H 2.321 2.045 -2.758
C 2.059 1.260 1.787
C -0.148 0.343 -1.163
H -3.365 0.823 -1.297
H 0.593 -1.207 3.117
H -1.457 -2.636 -1.414
H -1.599 -0.421 -2.514
C -1.709 -1.762 -0.816
C 0.338 0.466 0.139
H -0.235 0.058 0.962
C -2.744 0.114 -0.753
C 0.584 0.912 -2.203
H -2.529 0.512 0.238
H -3.761 -1.645 -1.561
H 2.253 -1.767 3.125
H 3.154 2.249 -0.441
C 1.767 1.600 -1.944
H 2.487 0.595 3.700
H 2.521 2.212 2.020
C -3.193 -1.361 -0.677
H -1.233 -1.848 0.161
C 1.562 -1.087 2.629
H 0.219 0.828 -3.218
C 2.234 1.715 -0.643
C 2.057 0.321 2.743
H -3.729 -1.686 0.211
C 1.533 1.131 0.417
H 1.458 -1.397 1.591
C -1.437 -0.368 -1.436

Structure: C/C=C\c1cccc(C2CCC2)c1

29
C7H14N4O2S2
H -1.609 -1.643 -1.106
C -2.311 1.417 0.322
H -3.143 -0.848 1.491
C 2.383 1.243 1.113
C -2.068 -0.660 -1.009
H -1.815 -0.067 -1.889
O 0.351 0.894 2.710
N 3.134 -1.935 -2.473
H 2.758 0.290 1.469
H -1.659 -1.790 1.445
H 0.192 0.620 -0.785
H -1.967 2.067 -0.481
H -3.150 -0.791 -0.988
C -0.080 0.204 0.186
H -2.137 1.929 1.265
C -2.055 -0.775 1.487
N 2.835 -0.697 -2.786
N 2.519 -2.412 -1.400
S 0.640 1.360 1.384
H 2.791 2.063 1.700
H -1.735 -0.312 2.418
C -1.624 0.049 0.274
N 1.975 -0.299 -1.879
S 0.746 -1.409 0.343
O 0.251 2.684 0.992
C 1.792 -1.356 -1.048
H -3.384 1.262 0.208
H 3.779 -2.483 -3.017
H 2.589 1.395 0.057

Structure: CC(C)(C)[C@H](Sc1nn[nH]n1)S(C)(=O)=O

26
C8H17N
H 0.329 0.078 2.431
H 1.925 -1.435 0.585
C -2.111 0.522 1.736
C 0.568 -0.373 -0.777
H 3.320 -0.594 -1.357
C 2.660 -0.467 -2.215
H 1.696 1.306 -1.462
H 3.225 0.038 -2.997
C 1.277 -0.561 0.572
N -3.365 0.759 1.024
H -3.197 1.332 0.207
C 1.411 0.317 -1.836
H 1.910 0.310 0.760
H -1.450 0.386 -1.176
H -0.434 1.429 -0.168
H -1.674 -1.229 0.617
H 0.268 -1.358 -1.155
H 0.099 -1.625 2.095
C -1.160 -0.305 0.894
H -1.593 1.446 2.029
H 0.802 0.486 -2.728
C 0.153 -0.642 1.629
H -4.012 1.273 1.607
H 2.397 -1.460 -2.581
C -0.697 0.386 -0.388
H -2.347 -0.018 2.655

Structure: CC[C@H]1CC[C@@H](CN)C1